Bond lengths and angles (calculated, gas phase, atoms numbered as in the SMILES, hydrogens last)

**C[S@](=O)CC(=N)CC#N**

{"bond": "C1-S2", "length_angstrom": 1.791}
{"bond": "S2=O3", "length_angstrom": 1.486}
{"bond": "S2-C4", "length_angstrom": 1.830}
{"bond": "C4-C5", "length_angstrom": 1.498}
{"bond": "C5=N6", "length_angstrom": 1.272}
{"bond": "C5-C7", "length_angstrom": 1.517}
{"bond": "C7-C8", "length_angstrom": 1.462}
{"bond": "C8#N9", "length_angstrom": 1.156}

{"angle": "C1-S2-O3", "value_degrees": 106.7}
{"angle": "C1-S2-C4", "value_degrees": 97.4}
{"angle": "O3-S2-C4", "value_degrees": 106.9}
{"angle": "S2-C4-C5", "value_degrees": 111.3}
{"angle": "C4-C5-N6", "value_degrees": 118.9}
{"angle": "C4-C5-C7", "value_degrees": 116.3}
{"angle": "N6-C5-C7", "value_degrees": 124.7}
{"angle": "C5-C7-C8", "value_degrees": 111.7}
{"angle": "C7-C8-N9", "value_degrees": 178.0}

**CO/C(C)=N\CNC(C)=O**

{"bond": "C1-O2", "length_angstrom": 1.423}
{"bond": "O2-C3", "length_angstrom": 1.358}
{"bond": "C3-C4", "length_angstrom": 1.495}
{"bond": "C3=N5", "length_angstrom": 1.267}
{"bond": "N5-C6", "length_angstrom": 1.446}
{"bond": "C6-N7", "length_angstrom": 1.446}
{"bond": "N7-C8", "length_angstrom": 1.350}
{"bond": "C8-C9", "length_angstrom": 1.509}
{"bond": "C8=O10", "length_angstrom": 1.222}

{"angle": "C1-O2-C3", "value_degrees": 119.3}
{"angle": "O2-C3-C4", "value_degrees": 119.2}
{"angle": "O2-C3-N5", "value_degrees": 119.8}
{"angle": "C4-C3-N5", "value_degrees": 121.0}
{"angle": "C3-N5-C6", "value_degrees": 116.9}
{"angle": "N5-C6-N7", "value_degrees": 106.6}
{"angle": "C6-N7-C8", "value_degrees": 121.5}
{"angle": "N7-C8-C9", "value_degrees": 116.1}
{"angle": "N7-C8-O10", "value_degrees": 121.8}
{"angle": "C9-C8-O10", "value_degrees": 122.1}

**CC(=O)[C@H]1CCC[C@H]2CCCCC[C@H]21**

{"bond": "C1-C2", "length_angstrom": 1.510}
{"bond": "C2=O3", "length_angstrom": 1.213}
{"bond": "C2-C4", "length_angstrom": 1.515}
{"bond": "C4-C5", "length_angstrom": 1.521}
{"bond": "C5-C6", "length_angstrom": 1.523}
{"bond": "C6-C7", "length_angstrom": 1.522}
{"bond": "C7-C8", "length_angstrom": 1.529}
{"bond": "C8-C9", "length_angstrom": 1.536}
{"bond": "C9-C10", "length_angstrom": 1.531}
{"bond": "C10-C11", "length_angstrom": 1.530}
{"bond": "C11-C12", "length_angstrom": 1.526}
{"bond": "C12-C13", "length_angstrom": 1.528}
{"bond": "C13-C14", "length_angstrom": 1.537}
{"bond": "C14-C4", "length_angstrom": 1.547}
{"bond": "C14-C8", "length_angstrom": 1.536}

{"angle": "C1-C2-O3", "value_degrees": 121.1}
{"angle": "C1-C2-C4", "value_degrees": 116.9}
{"angle": "O3-C2-C4", "value_degrees": 121.9}
{"angle": "C2-C4-C5", "value_degrees": 112.5}
{"angle": "C2-C4-C14", "value_degrees": 110.6}
{"angle": "C5-C4-C14", "value_degrees": 111.8}
{"angle": "C4-C5-C6", "value_degrees": 109.7}
{"angle": "C5-C6-C7", "value_degrees": 110.5}
{"angle": "C6-C7-C8", "value_degrees": 112.9}
{"angle": "C7-C8-C9", "value_degrees": 109.4}
{"angle": "C7-C8-C14", "value_degrees": 111.9}
{"angle": "C9-C8-C14", "value_degrees": 113.6}
{"angle": "C8-C9-C10", "value_degrees": 117.1}
{"angle": "C9-C10-C11", "value_degrees": 113.3}

**CC(=O)[C@H]1CCC[C@H]2CCCCC[C@@H]21**

{"bond": "C1-C2", "length_angstrom": 1.507}
{"bond": "C2=O3", "length_angstrom": 1.212}
{"bond": "C2-C4", "length_angstrom": 1.520}
{"bond": "C4-C5", "length_angstrom": 1.533}
{"bond": "C5-C6", "length_angstrom": 1.520}
{"bond": "C6-C7", "length_angstrom": 1.520}
{"bond": "C7-C8", "length_angstrom": 1.530}
{"bond": "C8-C9", "length_angstrom": 1.531}
{"bond": "C9-C10", "length_angstrom": 1.528}
{"bond": "C10-C11", "length_angstrom": 1.528}
{"bond": "C11-C12", "length_angstrom": 1.530}
{"bond": "C12-C13", "length_angstrom": 1.525}
{"bond": "C13-C14", "length_angstrom": 1.537}
{"bond": "C14-C4", "length_angstrom": 1.533}
{"bond": "C14-C8", "length_angstrom": 1.538}

{"angle": "C1-C2-O3", "value_degrees": 121.7}
{"angle": "C1-C2-C4", "value_degrees": 116.7}
{"angle": "O3-C2-C4", "value_degrees": 121.7}
{"angle": "C2-C4-C5", "value_degrees": 107.5}
{"angle": "C2-C4-C14", "value_degrees": 111.3}
{"angle": "C5-C4-C14", "value_degrees": 113.1}
{"angle": "C4-C5-C6", "value_degrees": 110.5}
{"angle": "C5-C6-C7", "value_degrees": 109.8}
{"angle": "C6-C7-C8", "value_degrees": 113.0}
{"angle": "C7-C8-C9", "value_degrees": 107.6}
{"angle": "C7-C8-C14", "value_degrees": 111.9}
{"angle": "C9-C8-C14", "value_degrees": 114.7}
{"angle": "C8-C9-C10", "value_degrees": 118.9}
{"angle": "C9-C10-C11", "value_degrees": 112.9}

**C/N=C(/CCC(C)=O)C(=O)O**

{"bond": "C1-N2", "length_angstrom": 1.453}
{"bond": "N2=C3", "length_angstrom": 1.268}
{"bond": "C3-C4", "length_angstrom": 1.514}
{"bond": "C4-C5", "length_angstrom": 1.518}
{"bond": "C5-C6", "length_angstrom": 1.508}
{"bond": "C6-C7", "length_angstrom": 1.501}
{"bond": "C6=O8", "length_angstrom": 1.218}
{"bond": "C3-C9", "length_angstrom": 1.516}
{"bond": "C9=O10", "length_angstrom": 1.201}
{"bond": "C9-O11", "length_angstrom": 1.337}

{"angle": "C1-N2-C3", "value_degrees": 120.3}
{"angle": "N2-C3-C4", "value_degrees": 119.4}
{"angle": "N2-C3-C9", "value_degrees": 124.6}
{"angle": "C4-C3-C9", "value_degrees": 116.1}
{"angle": "C3-C4-C5", "value_degrees": 111.7}
{"angle": "C4-C5-C6", "value_degrees": 112.8}
{"angle": "C5-C6-C7", "value_degrees": 116.9}
{"angle": "C5-C6-O8", "value_degrees": 122.1}
{"angle": "C7-C6-O8", "value_degrees": 121.0}
{"angle": "C3-C9-O10", "value_degrees": 123.4}
{"angle": "C3-C9-O11", "value_degrees": 114.2}
{"angle": "O10-C9-O11", "value_degrees": 122.4}